Isomers (computed, isolated molecules, 298.15 K):

C12H12FNO3 (±0.3 kcal/mol):

isomer: relative enthalpy (kcal/mol)
- O=C1[C@@H](CF)CC[C@@H]1c1ccc([N+](=O)[O-])cc1: 0.0
- O=C1[C@@H](CF)CC[C@H]1c1ccc([N+](=O)[O-])cc1: 0.0

C8H15N (±0.19 kcal/mol):

- CC/C(=C\CN)C1CC1: 0.0
- CC/C(=C/CN)C1CC1: 0.2

C14H18N6OS (±0.9 kcal/mol):

- C[C@@H](/N=N/c1nccs1)[C@@H]1CC[C@H](OCc2cnnnc2)C1: 64.0
- O=C(Nc1ccncc1)N[C@@H](Cc1cnn[nH]1)C[C@@H]1CCS1: 0.0

C10H12O4 (±0.2 kcal/mol):

- O=C(/C=C/CCO)OCc1ccco1: 0.0
- O=C(/C=C\CCO)OCc1ccco1: 0.8

C6H5N3O4S (±0.6 kcal/mol):

- CSc1ncc(C(=O)O)c([N+](=O)[O-])n1: 51.0
- O=C(c1cncs1)[C@@H](/C=N/O)[N+](=O)[O-]: 102.7
- CSc1nc(C(=O)O)nnc1C(=O)O: 0.0
- O=S(=O)(Nc1cocn1)c1ncco1: 34.4

C20H28ClNO (±1 kcal/mol):

- Clc1cc(OC/N=C/C2CC2)ccc1CCCC1CCCCC1: 33.2
- CC[C@@H]1[C@@H](Cl)C[C@@H]2CCCC[C@@]21N(C)c1cccc(C(C)=O)c1: 0.0